# Computed conformers of N#Cc1ccc(/C=C\[C@H]2C[C@@H]2C#N)cc1 (gas phase, atoms numbered as in the SMILES, hydrogens last, from a machine-learned potential, ±0.1 kcal/mol)

conformer: shape | ΔE (kcal/mol)
1: C5-C6-C7-C8 146°; C7-C8-C9-C10 -118° | 0.00
2: C5-C6-C7-C8 -145°; C7-C8-C9-C10 45° | 0.70